Acidities of C=C(C)CN (computed, gas phase, 298.15 K, from a machine-learned potential, ±0.4 kcal/mol):

ion formed: atom, deprotonation enthalpy (kcal/mol)
- C=C(C)C[NH-]: N, 394.1